**Calculated vibrations (gas phase, harmonic)**

**c1cnc(OC[C@@H]2N[C@H]3CNCC[C@@H]32)cn1, C11H16N4O**

Harmonic vibrations (cm^-1): 31, 35, 56, 103, 160, 179, 220, 225, 254, 328, 343, 385, 431, 447, 462, 487, 521, 546, 591, 616, 669, 694, 768, 773, 805, 846, 853, 856, 876, 896, 940, 973, 979, 980, 1007, 1017, 1023, 1041, 1049, 1076, 1084, 1095, 1142, 1156, 1169, 1179, 1188, 1204, 1222, 1225, 1256, 1257, 1260, 1286, 1316, 1319, 1335, 1342, 1346, 1355, 1367, 1399, 1417, 1433, 1441, 1457, 1485, 1495, 1503, 1507, 1510, 1516, 1589, 1632, 2944, 2974, 3011, 3035, 3044, 3053, 3073, 3084, 3086, 3096, 3106, 3186, 3189, 3207, 3510, 3556
Zero-point energy: 171.8 kcal/mol
Entropy at 298.15 K (vibrations below 60 cm^-1 counted as 60): 480.2 J/(mol K)
Rotational constants (GHz): 1.560, 0.216, 0.205

**c1cnc(OCCC[C@@H]2NCCC[C@H]3CCCCS[C@@H]32)nn1, C16H26N4OS**

Harmonic vibrations (cm^-1): 17, 36, 48, 52, 63, 71, 80, 150, 164, 175, 184, 213, 235, 269, 284, 288, 290, 298, 309, 318, 348, 386, 397, 415, 438, 474, 500, 538, 558, 566, 591, 598, 620, 654, 699, 735, 756, 766, 773, 812, 817, 823, 837, 849, 874, 875, 879, 928, 948, 958, 971, 986, 1000, 1012, 1023, 1027, 1037, 1056, 1080, 1089, 1094, 1098, 1104, 1119, 1132, 1132, 1150, 1169, 1176, 1186, 1201, 1212, 1213, 1232, 1251, 1267, 1271, 1285, 1289, 1301, 1316, 1322, 1332, 1336, 1352, 1359, 1364, 1370, 1372, 1375, 1386, 1394, 1397, 1404, 1407, 1411, 1422, 1428, 1471, 1480, 1484, 1488, 1493, 1496, 1501, 1510, 1512, 1517, 1520, 1534, 1580, 1603, 2989, 3008, 3017, 3023, 3031, 3037, 3040, 3043, 3050, 3051, 3054, 3056, 3058, 3063, 3066, 3076, 3080, 3086, 3090, 3094, 3098, 3115, 3139, 3179, 3215, 3508
Zero-point energy: 263.5 kcal/mol
Entropy at 298.15 K (vibrations below 60 cm^-1 counted as 60): 614.0 J/(mol K)
Rotational constants (GHz): 0.374, 0.193, 0.162

**c1cnc(OCCC[C@@H]2NCCC[C@H]3CCCCS[C@H]32)nn1, C16H26N4OS**

Harmonic vibrations (cm^-1): 39, 41, 55, 71, 81, 108, 116, 131, 143, 163, 184, 209, 222, 237, 245, 259, 266, 305, 324, 342, 346, 378, 398, 410, 458, 491, 495, 506, 544, 546, 583, 622, 634, 654, 695, 700, 758, 774, 795, 797, 811, 825, 840, 868, 882, 889, 897, 915, 922, 948, 958, 971, 989, 993, 1014, 1023, 1037, 1042, 1068, 1077, 1090, 1098, 1108, 1109, 1114, 1134, 1135, 1162, 1187, 1192, 1199, 1208, 1212, 1231, 1260, 1263, 1276, 1278, 1294, 1299, 1309, 1320, 1330, 1333, 1356, 1360, 1363, 1371, 1374, 1383, 1387, 1391, 1399, 1400, 1406, 1413, 1429, 1441, 1463, 1475, 1482, 1483, 1488, 1491, 1497, 1501, 1504, 1511, 1524, 1526, 1569, 1605, 2961, 2970, 3014, 3018, 3020, 3026, 3031, 3040, 3040, 3050, 3055, 3055, 3057, 3060, 3064, 3069, 3077, 3084, 3086, 3091, 3095, 3108, 3134, 3182, 3221, 3555
Zero-point energy: 263.0 kcal/mol
Entropy at 298.15 K (vibrations below 60 cm^-1 counted as 60): 609.0 J/(mol K)
Rotational constants (GHz): 0.362, 0.243, 0.186